Vibrations, calculated (isolated molecules, harmonic)

CN(C)[C@@]1(O)CC[C@H](NN)C1, C7H17N3O

Vibrational wavenumbers, cm⁻¹: 14, 104, 109, 164, 198, 233, 237, 254, 285, 301, 321, 384, 394, 414, 474, 511, 530, 631, 655, 754, 778, 796, 855, 867, 892, 930, 954, 990, 1013, 1037, 1050, 1071, 1103, 1115, 1132, 1144, 1169, 1192, 1219, 1229, 1268, 1272, 1285, 1297, 1311, 1330, 1346, 1352, 1401, 1435, 1438, 1470, 1478, 1488, 1494, 1498, 1507, 1512, 1515, 1529, 1672, 2997, 2997, 3002, 3054, 3065, 3076, 3088, 3088, 3109, 3118, 3128, 3133, 3136, 3446, 3464, 3588, 3661
Zero-point energy: 667 kJ/mol
Entropy at 298.15 K (vibrations below 60 cm^-1 counted as 60): 438.6 J/(mol K)
Rotational constants (GHz): 2.293, 0.690, 0.651

C#CC[C@@H]1C(=O)NC(=O)[C@H]1c1ccc(Cl)cc1, C13H10ClNO2

Vibrational wavenumbers, cm⁻¹: 20, 27, 49, 65, 95, 135, 136, 151, 216, 243, 286, 329, 338, 340, 393, 414, 466, 491, 512, 588, 614, 626, 641, 647, 650, 663, 668, 729, 737, 752, 820, 836, 842, 874, 917, 940, 962, 981, 998, 1036, 1055, 1120, 1124, 1126, 1185, 1201, 1206, 1224, 1252, 1284, 1313, 1328, 1333, 1348, 1369, 1379, 1387, 1443, 1475, 1534, 1622, 1649, 1805, 1846, 2177, 3038, 3049, 3058, 3104, 3177, 3178, 3213, 3214, 3460, 3621
Zero-point energy: 527 kJ/mol
Entropy at 298.15 K (vibrations below 60 cm^-1 counted as 60): 520.4 J/(mol K)
Rotational constants (GHz): 0.843, 0.222, 0.199

N[C@@H]([SiH3])C(=O)NCS, C3H10N2OSSi

Vibrational wavenumbers, cm⁻¹: 44, 57, 88, 122, 160, 225, 248, 271, 295, 337, 411, 512, 534, 612, 644, 672, 689, 721, 786, 809, 884, 909, 935, 960, 962, 1068, 1096, 1111, 1128, 1254, 1281, 1311, 1329, 1336, 1465, 1545, 1669, 1724, 2236, 2269, 2293, 2704, 3022, 3103, 3168, 3508, 3592, 3594
Zero-point energy: 357 kJ/mol
Entropy at 298.15 K (vibrations below 60 cm^-1 counted as 60): 428.4 J/(mol K)
Rotational constants (GHz): 2.223, 0.794, 0.719

CCCC(O)(O)CCl, C5H11ClO2

Vibrational wavenumbers, cm⁻¹: 74, 81, 114, 141, 237, 250, 288, 309, 342, 360, 430, 449, 557, 655, 754, 777, 830, 883, 905, 925, 1031, 1046, 1068, 1120, 1147, 1179, 1246, 1282, 1305, 1322, 1353, 1368, 1390, 1419, 1445, 1476, 1481, 1504, 1509, 1518, 3033, 3036, 3042, 3080, 3096, 3106, 3115, 3119, 3177, 3769, 3831
Zero-point energy: 425 kJ/mol
Entropy at 298.15 K (vibrations below 60 cm^-1 counted as 60): 405.3 J/(mol K)
Rotational constants (GHz): 4.444, 0.747, 0.737

NN[C@@H](OB(O)O)[C@@H]1CCSC1, C5H13BN2O3S

Vibrational wavenumbers, cm⁻¹: 50, 67, 69, 99, 115, 156, 196, 209, 249, 308, 322, 362, 409, 489, 502, 516, 522, 596, 679, 685, 705, 745, 787, 831, 852, 882, 906, 910, 986, 999, 1005, 1031, 1051, 1073, 1081, 1123, 1166, 1191, 1199, 1214, 1247, 1251, 1299, 1304, 1313, 1341, 1379, 1386, 1390, 1434, 1488, 1489, 1499, 1511, 1515, 1673, 2975, 3015, 3061, 3064, 3074, 3112, 3129, 3130, 3468, 3512, 3564, 3580, 3895
Zero-point energy: 547 kJ/mol
Entropy at 298.15 K (vibrations below 60 cm^-1 counted as 60): 470.5 J/(mol K)
Rotational constants (GHz): 1.342, 0.456, 0.381